**Calculated effects of one substituent (gas phase, 298.15 K, machine-learned potential, ±2 kJ/mol)**

**Bond dissociation enthalpy**

substituent	molecule	product	bond dissociation enthalpy (kJ/mol)
acetoxy	CC(=O)Oc1cc(B(O)O)[nH]n1	CC(=O)OC1=N[N]C(B(O)O)=C1 + [H]	432
H	OB(O)c1ccn[nH]1	OB(O)C1=CC=N[N]1 + [H]	456
bromo	OB(O)c1cc(Br)n[nH]1	OB(O)C1=CC(Br)=N[N]1 + [H]	440
isopropenyl	C=C(C)c1cc(B(O)O)[nH]n1	C=C(C)C1=N[N]C(B(O)O)=C1 + [H]	422
carboxymethyl	O=C(O)Cc1cc(B(O)O)[nH]n1	O=C(O)CC1=N[N]C(B(O)O)=C1 + [H]	450
hydroxy	OB(O)c1cc(O)n[nH]1	OB(O)C1=CC(O)=N[N]1 + [H]	412
trimethylsilyl	C[Si](C)(C)c1cc(B(O)O)[nH]n1	C[Si](C)(C)C1=N[N]C(B(O)O)=C1 + [H]	449

substituent	molecule	product	bond dissociation enthalpy (kJ/mol)
methylsulfonyl	CS(=O)(=O)CNS(=O)(=O)c1cccc(N)c1	CS(=O)(=O)C[NH] + Nc1cccc([S](=O)=O)c1	311
vinyl	C=CCNS(=O)(=O)c1cccc(N)c1	C=CC[NH] + Nc1cccc([S](=O)=O)c1	313
aminomethyl	NCCNS(=O)(=O)c1cccc(N)c1	[NH]CCN + Nc1cccc([S](=O)=O)c1	315
hydroxy	Nc1cccc(S(=O)(=O)NCO)c1	Nc1cccc([S](=O)=O)c1 + [NH]CO	316
carbamoyl	NC(=O)CNS(=O)(=O)c1cccc(N)c1	[NH]CC(N)=O + Nc1cccc([S](=O)=O)c1	304
fluoro	Nc1cccc(S(=O)(=O)NCF)c1	Nc1cccc([S](=O)=O)c1 + [NH]CF	308
isopropyl	CC(C)CNS(=O)(=O)c1cccc(N)c1	CC(C)C[NH] + Nc1cccc([S](=O)=O)c1	311
dimethylamino	CN(C)CNS(=O)(=O)c1cccc(N)c1	CN(C)C[NH] + Nc1cccc([S](=O)=O)c1	312
H	CNS(=O)(=O)c1cccc(N)c1	C[NH] + Nc1cccc([S](=O)=O)c1	311
cyclopropyl	Nc1cccc(S(=O)(=O)NCC2CC2)c1	Nc1cccc([S](=O)=O)c1 + [NH]CC1CC1	313
methyl	CCNS(=O)(=O)c1cccc(N)c1	CC[NH] + Nc1cccc([S](=O)=O)c1	311
methoxy	COCNS(=O)(=O)c1cccc(N)c1	COC[NH] + Nc1cccc([S](=O)=O)c1	312
cyano	N#CCNS(=O)(=O)c1cccc(N)c1	N#CC[NH] + Nc1cccc([S](=O)=O)c1	309
acetamido	CC(=O)NCNS(=O)(=O)c1cccc(N)c1	CC(=O)NC[NH] + Nc1cccc([S](=O)=O)c1	325
acetoxy	CC(=O)OCNS(=O)(=O)c1cccc(N)c1	CC(=O)OC[NH] + Nc1cccc([S](=O)=O)c1	326
bromo	Nc1cccc(S(=O)(=O)NCBr)c1	Nc1cccc([S](=O)=O)c1 + [NH]CBr	311
trifluoromethyl	Nc1cccc(S(=O)(=O)NCC(F)(F)F)c1	Nc1cccc([S](=O)=O)c1 + [NH]CC(F)(F)F	307
methoxycarbonyl	COC(=O)CNS(=O)(=O)c1cccc(N)c1	COC(=O)C[NH] + Nc1cccc([S](=O)=O)c1	314
tert-butyl	CC(C)(C)CNS(=O)(=O)c1cccc(N)c1	CC(C)(C)C[NH] + Nc1cccc([S](=O)=O)c1	311
carboxy	Nc1cccc(S(=O)(=O)NCC(=O)O)c1	Nc1cccc([S](=O)=O)c1 + [NH]CC(=O)O	310
chloro	Nc1cccc(S(=O)(=O)NCCl)c1	Nc1cccc([S](=O)=O)c1 + [NH]CCl	309
acetyl	CC(=O)CNS(=O)(=O)c1cccc(N)c1	CC(=O)C[NH] + Nc1cccc([S](=O)=O)c1	314
amino	NCNS(=O)(=O)c1cccc(N)c1	[NH]CN + Nc1cccc([S](=O)=O)c1	310
ethynyl	C#CCNS(=O)(=O)c1cccc(N)c1	C#CC[NH] + Nc1cccc([S](=O)=O)c1	310
mercapto	Nc1cccc(S(=O)(=O)NCS)c1	Nc1cccc([S](=O)=O)c1 + [NH]CS	304
methylthio	CSCNS(=O)(=O)c1cccc(N)c1	CSC[NH] + Nc1cccc([S](=O)=O)c1	309
hydroxymethyl	Nc1cccc(S(=O)(=O)NCCO)c1	Nc1cccc([S](=O)=O)c1 + [NH]CCO	312
ethyl	CCCNS(=O)(=O)c1cccc(N)c1	CCC[NH] + Nc1cccc([S](=O)=O)c1	311
nitro	Nc1cccc(S(=O)(=O)NC[N+](=O)[O-])c1	Nc1cccc([S](=O)=O)c1 + [NH]C[N+](=O)[O-]	310
phenyl	Nc1cccc(S(=O)(=O)NCc2ccccc2)c1	Nc1cccc([S](=O)=O)c1 + [NH]Cc1ccccc1	317
formyl	Nc1cccc(S(=O)(=O)NCC=O)c1	Nc1cccc([S](=O)=O)c1 + [NH]CC=O	310

**Proton affinity**

substituent	molecule	product	proton affinity (kJ/mol)
carbamoyl	NC(=O)C1CCN(CO)C(=O)C1	NC(=O)C1CCN(CO)C(=[OH+])C1	929
ethynyl	C#CC1CCN(CO)C(=O)C1	C#CC1CCN(CO)C(=[OH+])C1	908
hydroxymethyl	O=C1CC(CO)CCN1CO	OCC1CCN(CO)C(=[OH+])C1	916
formyl	O=CC1CCN(CO)C(=O)C1	O=CC1CCN(CO)C(=[OH+])C1	908
bromo	O=C1CC(Br)CCN1CO	OCN1CCC(Br)CC1=[OH+]	898
phenyl	O=C1CC(c2ccccc2)CCN1CO	OCN1CCC(c2ccccc2)CC1=[OH+]	912
methyl	CC1CCN(CO)C(=O)C1	CC1CCN(CO)C(=[OH+])C1	914
isopropyl	CC(C)C1CCN(CO)C(=O)C1	CC(C)C1CCN(CO)C(=[OH+])C1	911
dimethylamino	CN(C)C1CCN(CO)C(=O)C1	CN(C)C1CCN(CO)C(=[OH+])C1	912
trifluoromethyl	O=C1CC(C(F)(F)F)CCN1CO	OCN1CCC(C(F)(F)F)CC1=[OH+]	882
H	O=C1CCCCN1CO	OCN1CCCCC1=[OH+]	909
fluoro	O=C1CC(F)CCN1CO	OCN1CCC(F)CC1=[OH+]	896
amino	NC1CCN(CO)C(=O)C1	NC1CCN(CO)C(=[OH+])C1	908
mercapto	O=C1CC(S)CCN1CO	OCN1CCC(S)CC1=[OH+]	895
carboxy	O=C(O)C1CCN(CO)C(=O)C1	O=C(O)C1CCN(CO)C(=[OH+])C1	912
methoxycarbonyl	COC(=O)C1CCN(CO)C(=O)C1	COC(=O)C1CCN(CO)C(=[OH+])C1	912
nitro	O=C1CC([N+](=O)[O-])CCN1CO	O=[N+]([O-])C1CCN(CO)C(=[OH+])C1	886
acetoxy	CC(=O)OC1CCN(CO)C(=O)C1	CC(=O)OC1CCN(CO)C(=[OH+])C1	904
methoxy	COC1CCN(CO)C(=O)C1	COC1CCN(CO)C(=[OH+])C1	916
ethyl	CCC1CCN(CO)C(=O)C1	CCC1CCN(CO)C(=[OH+])C1	913
aminomethyl	NCC1CCN(CO)C(=O)C1	NCC1CCN(CO)C(=[OH+])C1	923
methylthio	CSC1CCN(CO)C(=O)C1	CSC1CCN(CO)C(=[OH+])C1	912
cyclopropyl	O=C1CC(C2CC2)CCN1CO	OCN1CCC(C2CC2)CC1=[OH+]	914
vinyl	C=CC1CCN(CO)C(=O)C1	C=CC1CCN(CO)C(=[OH+])C1	906
methylsulfonyl	CS(=O)(=O)C1CCN(CO)C(=O)C1	CS(=O)(=O)C1CCN(CO)C(=[OH+])C1	908
benzyl	O=C1CC(Cc2ccccc2)CCN1CO	OCN1CCC(Cc2ccccc2)CC1=[OH+]	915
acetamido	CC(=O)NC1CCN(CO)C(=O)C1	CC(=O)NC1CCN(CO)C(=[OH+])C1	924
cyano	N#CC1CCN(CO)C(=O)C1	N#CC1CCN(CO)C(=[OH+])C1	883
chloro	O=C1CC(Cl)CCN1CO	OCN1CCC(Cl)CC1=[OH+]	891
acetyl	CC(=O)C1CCN(CO)C(=O)C1	CC(=O)C1CCN(CO)C(=[OH+])C1	915
hydroxy	O=C1CC(O)CCN1CO	OCN1CCC(O)CC1=[OH+]	911
tert-butyl	CC(C)(C)C1CCN(CO)C(=O)C1	CC(C)(C)C1CCN(CO)C(=[OH+])C1	917